# Reaction enthalpies from bond strengths, computed (gas phase, 298.15 K, bond dissociation enthalpies in kJ/mol, machine-learned potential, ±3 kJ/mol)

O=Cc1c[nH]c2cc(Cc3ccccc3)ccc12 + BrBr → BrCc1ccccc1 + O=Cc1c[nH]c2cc(Br)ccc12; broken C-C in O=Cc1c[nH]c2cc(Cc3ccccc3)ccc12 382, Br-Br in BrBr 192; formed C-Br in BrCc1ccccc1 245, C-Br in O=Cc1c[nH]c2cc(Br)ccc12 344; ΔH 574 - 589 = -15 kJ/mol